# Reaction enthalpies from bond strengths, computed (isolated molecules, 298.15 K, bond dissociation enthalpies in kJ/mol, ±2 kJ/mol)

COCC=CC(=O)CSC + O (water) -> COCO + C=CC(=O)CSC: ΔH 34 kJ/mol
  broken: C-C in COCC=CC(=O)CSC 411, O-H in O (water) 496
  formed: C-O in COCO 409, C-H in C=CC(=O)CSC 464

COCCC(=O)C=CO + F (hydrogen fluoride) -> COCCF + O=CC=CO: ΔH 81 kJ/mol
  broken: C-C in COCCC(=O)C=CO 371, F-H in F (hydrogen fluoride) 570
  formed: C-F in COCCF 470, C-H in O=CC=CO 390